# Computed conformers (isolated molecules, atoms numbered as in the SMILES, hydrogens last, ±0.1 kcal/mol)

## COC(=O)C[P@H]CF

conformer: shape | energy above the lowest (kcal/mol)
- 1: C1-O2-C3-O4 1°; O2-C3-C5-P6 -156°; C3-C5-P6-C7 -79°; C5-P6-C7-F8 -46° | 0.00
- 2: C1-O2-C3-O4 -5°; O2-C3-C5-P6 -102°; C3-C5-P6-C7 49°; C5-P6-C7-F8 -60° | 0.30
- 3: C1-O2-C3-O4 5°; O2-C3-C5-P6 79°; C3-C5-P6-C7 35°; C5-P6-C7-F8 -65° | 0.46
- 4: C1-O2-C3-O4 1°; O2-C3-C5-P6 98°; C3-C5-P6-C7 169°; C5-P6-C7-F8 -49° | 1.14
- 5: C1-O2-C3-O4 0°; O2-C3-C5-P6 167°; C3-C5-P6-C7 166°; C5-P6-C7-F8 -49° | 1.19

## COC(=O)C[P@H]SC

- 1: C1-O2-C3-O4 -3°; O2-C3-C5-P6 -112°; C3-C5-P6-S7 42°; C5-P6-S7-C8 101° | 0.00
- 2: C1-O2-C3-O4 -3°; O2-C3-C5-P6 -64°; C3-C5-P6-S7 -52°; C5-P6-S7-C8 -49° | 0.17
- 3: C1-O2-C3-O4 3°; O2-C3-C5-P6 71°; C3-C5-P6-S7 27°; C5-P6-S7-C8 91° | 0.17
- 4: C1-O2-C3-O4 0°; O2-C3-C5-P6 178°; C3-C5-P6-S7 -75°; C5-P6-S7-C8 110° | 0.19
- 5: C1-O2-C3-O4 0°; O2-C3-C5-P6 -68°; C3-C5-P6-S7 180°; C5-P6-S7-C8 -56° | 1.46

## COC(=O)[P@H]C

- 1: C1-O2-C3-O4 -1°; O2-C3-P5-C6 154° | 0.00
- 2: C1-O2-C3-O4 0°; O2-C3-P5-C6 -40° | 0.87
- 3: C1-O2-C3-O4 -180°; O2-C3-P5-C6 163° | 5.85

## COC(=O)[P@H]CC(C)=O

- 1: C1-O2-C3-O4 1°; O2-C3-P5-C6 159°; C3-P5-C6-C7 -51°; P5-C6-C7-C8 137° | 0.00
- 2: C1-O2-C3-O4 -1°; O2-C3-P5-C6 -31°; C3-P5-C6-C7 -47°; P5-C6-C7-C8 144° | 1.77
- 3: C1-O2-C3-O4 -1°; O2-C3-P5-C6 153°; C3-P5-C6-C7 -171°; P5-C6-C7-C8 -168° | 1.86
- 4: C1-O2-C3-O4 -6°; O2-C3-P5-C6 -64°; C3-P5-C6-C7 -41°; P5-C6-C7-C8 -70° | 2.12
- 5: C1-O2-C3-O4 -6°; O2-C3-P5-C6 -63°; C3-P5-C6-C7 -42°; P5-C6-C7-C8 -73° | 2.14

## COC(=O)[P@H]CC1CCC1

- 1: C1-O2-C3-O4 -1°; O2-C3-P5-C6 146°; C3-P5-C6-C7 -59°; P5-C6-C7-C8 -65° | 0.00
- 2: C1-O2-C3-O4 -1°; O2-C3-P5-C6 141°; C3-P5-C6-C7 -72°; P5-C6-C7-C8 70° | 0.28
- 3: C1-O2-C3-O4 -2°; O2-C3-P5-C6 -56°; C3-P5-C6-C7 -58°; P5-C6-C7-C8 -180° | 0.96
- 4: C1-O2-C3-O4 -1°; O2-C3-P5-C6 151°; C3-P5-C6-C7 -173°; P5-C6-C7-C8 174° | 1.09
- 5: C1-O2-C3-O4 -1°; O2-C3-P5-C6 147°; C3-P5-C6-C7 -73°; P5-C6-C7-C8 -65° | 1.60

## COC(=O)[P@H]CC=O

- 1: C1-O2-C3-O4 1°; O2-C3-P5-C6 149°; C3-P5-C6-C7 -58°; P5-C6-C7-O8 -4° | 0.00
- 2: C1-O2-C3-O4 -4°; O2-C3-P5-C6 -52°; C3-P5-C6-C7 -53°; P5-C6-C7-O8 105° | 0.72
- 3: C1-O2-C3-O4 -1°; O2-C3-P5-C6 139°; C3-P5-C6-C7 -66°; P5-C6-C7-O8 108° | 1.05
- 4: C1-O2-C3-O4 -1°; O2-C3-P5-C6 154°; C3-P5-C6-C7 -169°; P5-C6-C7-O8 10° | 1.24
- 5: C1-O2-C3-O4 0°; O2-C3-P5-C6 158°; C3-P5-C6-C7 83°; P5-C6-C7-O8 103° | 1.47